Electron affinities of radicals, computed (gas phase, 298.15 K, from a machine-learned potential, ±0.02 eV)

radical                       anion                          electron affinity (eV)
CC(=O)O[C]1C(=O)NC1OC(C)=O    CC(=O)O[C-]1C(=O)NC1OC(C)=O    2.171
[CH2]C(=O)OC1C(=O)NC1OC(C)=O  [CH2-]C(=O)OC1C(=O)NC1OC(C)=O  2.311
[O]OC(=O)c1ccc(O)cc1          O=C(O[O-])c1ccc(O)cc1          2.363
[CH2]C(=O)OC1NC(=O)C1OC(C)=O  [CH2-]C(=O)OC1NC(=O)C1OC(C)=O  2.434
[O]c1ccc(C(=O)OO)cc1          O=C(OO)c1ccc([O-])cc1          3.221
CC(=O)OC1[N]C(=O)C1OC(C)=O    CC(=O)OC1[N-]C(=O)C1OC(C)=O    3.619